Calculated bonds broken and formed (isolated molecules, 298.15 K, bond dissociation enthalpies in kcal/mol, ±0.6 kcal/mol):

C=Cc1ccccc1[N+](=O)[O-] + hydrogen peroxide, OO -> O=[N+]([O-])c1ccccc1O + vinyl alcohol, C=CO
Broken: C-C in C=Cc1ccccc1[N+](=O)[O-] 114.9, O-O in hydrogen peroxide, OO 50.1
Formed: C-O in O=[N+]([O-])c1ccccc1O 117.6, C-O in vinyl alcohol, C=CO 109.7
ΔH = 165.0 - 227.3 = -62.3 kcal/mol